**Enthalpies of isomers, computed (isolated molecules, 298.15 K)**

C16H24N6O (±1.4 kJ/mol)

| isomer | ΔH relative to the lowest isomer listed (kJ/mol) |
| --- | --- |
| Cn1cc(CC(=O)N[C@@H]2CC[C@H]3NCCCN[C@H]3C2)nc1C#N | 0 |
| Cn1cc(CC(=O)N[C@@H]2CC[C@H]3NCCCN[C@@H]3C2)nc1C#N | 2 |
| Cn1cc(CC(=O)N[C@@H]2CC[C@@H]3NCCCN[C@@H]3C2)nc1C#N | 12 |
| Cn1cc(CC(=O)N[C@@H]2CC[C@@H]3NCCCN[C@H]3C2)nc1C#N | 22 |

C9H6N4OS (±3 kJ/mol)

| isomer | ΔH relative to the lowest isomer listed (kJ/mol) |
| --- | --- |
| COc1nnc2cc3scnc3cc2n1 | 0 |
| N#C[C@@H](Oc1nnsn1)c1ccccc1 | 67 |
| OCc1ccc(C#Cc2cnsn2)nn1 | 206 |

C9H12FN5O3S (±1.2 kJ/mol)

| isomer | ΔH relative to the lowest isomer listed (kJ/mol) |
| --- | --- |
| CO[C@@H]1N[C@@H]([N+](=O)[O-])N[C@H](F)[C@H]1/C=C/c1cnns1 | 0 |
| CO[C@@H]1N[C@H]([N+](=O)[O-])N[C@@H](F)[C@@H]1/C=C/c1cnns1 | 6 |
| CO[C@@H]1N[C@@H]([N+](=O)[O-])N[C@H](F)[C@H]1/C=C\c1cnns1 | 7 |
| CO[C@@H]1N[C@@H]([N+](=O)[O-])N[C@H](F)[C@@H]1/C=C\c1cnns1 | 16 |

C7H18BN6O2P (±1.1 kJ/mol)

| isomer | ΔH relative to the lowest isomer listed (kJ/mol) |
| --- | --- |
| C[C@@H](CB(O)O)N(c1nnnn1C)[P@@](C)CN | 0 |
| C[C@@H](CB(O)O)N(c1nnnn1C)[P@](C)CN | 6 |